**Computed proton affinities (gas phase, 298.15 K, from a machine-learned potential, ±1.8 kJ/mol)**

**CC(O)Cc1ccccc1**

ion formed: atom | proton affinity (kJ/mol)
CC([OH2+])Cc1ccccc1: O | 825

**CC(O)Cl**

CC([OH2+])Cl: O | 734